**Vibrations (calculated, gas phase, harmonic)**

CCC[C@@H](Br)C(F)F, C5H9BrF2

Frequencies (harmonic, cm-1): 70, 83, 88, 131, 174, 244, 261, 291, 322, 441, 539, 660, 712, 760, 890, 914, 949, 1054, 1078, 1090, 1122, 1150, 1192, 1226, 1282, 1295, 1341, 1365, 1393, 1414, 1422, 1426, 1485, 1502, 1509, 1517, 3032, 3037, 3040, 3077, 3096, 3109, 3114, 3119, 3120
Zero-point energy: 86.0 kcal/mol
Entropy at 298.15 K (vibrations below 60 cm^-1 counted as 60): 411.6 J/(mol K)
Rotational constants (GHz): 1.223, 1.065, 0.642

CCC[C@@H](Br)OC, C5H11BrO

Frequencies (harmonic, cm-1): 78, 99, 106, 138, 186, 249, 262, 270, 335, 380, 542, 674, 751, 854, 913, 968, 1056, 1081, 1117, 1144, 1184, 1192, 1216, 1249, 1294, 1317, 1336, 1390, 1416, 1419, 1482, 1484, 1498, 1503, 1508, 1516, 1518, 3024, 3032, 3037, 3051, 3058, 3084, 3100, 3107, 3117, 3119, 3162
Zero-point energy: 98.1 kcal/mol
Entropy at 298.15 K (vibrations below 60 cm^-1 counted as 60): 402.9 J/(mol K)
Rotational constants (GHz): 2.476, 0.899, 0.683